Heats of reaction (computed, gas phase, 298.15 K, from a machine-learned potential, ±2 kJ/mol)

| reaction | type | reaction enthalpy (kJ/mol) |
| --- | --- | --- |
| COCNCNC(C)=O + chlorine (ClCl) ⇌ CC(=O)NCNCOCCl + hydrogen chloride (Cl) | chlorination of a saturated carbon | -137 |
| COCNCNC(C)=O + methane (C) ⇌ ethane (CC) + COCNCNC=O | exchange of groups with methane | 43 |
| COCNCS + chlorine (ClCl) ⇌ COCNC(S)Cl + hydrogen chloride (Cl) | chlorination of a saturated carbon | -119 |
| COCNCS + chlorine (ClCl) ⇌ SCNCOCCl + hydrogen chloride (Cl) | chlorination of a saturated carbon | -131 |